## Isomers of C5H9NO3, calculated (isolated molecules, 298.15 K, ±0.4 kcal/mol)

isomer: ΔH relative to the lowest isomer listed (kcal/mol)
CC(=O)OC(=O)CCN: 0.0
CC(=O)CCC(=O)NO: 33.0